## Bond dissociation enthalpy by substituent, computed (isolated molecules, 298.15 K, from a machine-learned potential, ±0.5 kcal/mol)

substituent	molecule	product	bond dissociation enthalpy (kcal/mol)
hydroxy	O=P(O)(O)OCC(O)O	[CH2]OP(=O)(O)O + O[CH]O	96.0
nitro	O=[N+]([O-])C(O)COP(=O)(O)O	O=[N+]([O-])[CH]O + [CH2]OP(=O)(O)O	83.7
trimethylsilyl	C[Si](C)(C)C(O)COP(=O)(O)O	C[Si](C)(C)[CH]O + [CH2]OP(=O)(O)O	86.9
4-methylphenyl	Cc1ccc(C(O)COP(=O)(O)O)cc1	Cc1ccc([CH]O)cc1 + [CH2]OP(=O)(O)O	79.6
tert-butyl	CC(C)(C)C(O)COP(=O)(O)O	CC(C)(C)[CH]O + [CH2]OP(=O)(O)O	90.8
benzyl	O=P(O)(O)OCC(O)Cc1ccccc1	[CH2]OP(=O)(O)O + O[CH]Cc1ccccc1	91.7
cyano	N#CC(O)COP(=O)(O)O	N#C[CH]O + [CH2]OP(=O)(O)O	82.3
methoxymethyl	COCC(O)COP(=O)(O)O	COC[CH]O + [CH2]OP(=O)(O)O	91.0
2-hydroxyethyl	O=P(O)(O)OCC(O)CCO	[CH2]OP(=O)(O)O + O[CH]CCO	90.0
isopropyl	CC(C)C(O)COP(=O)(O)O	CC(C)[CH]O + [CH2]OP(=O)(O)O	92.0
fluoro	O=P(O)(O)OCC(O)F	[CH2]OP(=O)(O)O + O[CH]F	93.8
propynyl	CC#CC(O)COP(=O)(O)O	CC#C[CH]O + [CH2]OP(=O)(O)O	80.3
H	O=P(O)(O)OCCO	[CH2]OP(=O)(O)O + [CH2]O	92.0
formyl	O=CC(O)COP(=O)(O)O	O=C[CH]O + [CH2]OP(=O)(O)O	72.8
trifluoromethyl	O=P(O)(O)OCC(O)C(F)(F)F	[CH2]OP(=O)(O)O + O[CH]C(F)(F)F	90.0
cyclobutyl	O=P(O)(O)OCC(O)C1CCC1	[CH2]OP(=O)(O)O + O[CH]C1CCC1	91.6
bromo	O=P(O)(O)OCC(O)Br	[CH2]OP(=O)(O)O + O[CH]Br	92.0
trifluoromethoxy	O=P(O)(O)OCC(O)OC(F)(F)F	[CH2]OP(=O)(O)O + O[CH]OC(F)(F)F	93.9
carboxymethyl	O=C(O)CC(O)COP(=O)(O)O	O=C(O)C[CH]O + [CH2]OP(=O)(O)O	91.3
4-pyridyl	O=P(O)(O)OCC(O)c1ccncc1	[CH2]OP(=O)(O)O + O[CH]c1ccncc1	78.9

substituent	molecule	product	bond dissociation enthalpy (kcal/mol)
amino	NN1CCN(CO)CC1	NN1C[CH]N(CO)CC1 + [H]	93.3
acetyl	CC(=O)N1CCN(CO)CC1	CC(=O)N1C[CH]N(CO)CC1 + [H]	93.8
methylsulfonyl	CS(=O)(=O)N1CCN(CO)CC1	CS(=O)(=O)N1C[CH]N(CO)CC1 + [H]	94.2
methoxycarbonyl	COC(=O)N1CCN(CO)CC1	COC(=O)N1C[CH]N(CO)CC1 + [H]	93.9
formyl	O=CN1CCN(CO)CC1	O=CN1C[CH]N(CO)CC1 + [H]	93.1
dimethylamino	CN(C)N1CCN(CO)CC1	CN(C)N1C[CH]N(CO)CC1 + [H]	93.7
mercapto	OCN1CCN(S)CC1	OCN1[CH]CN(S)CC1 + [H]	93.4
benzyl	OCN1CCN(Cc2ccccc2)CC1	OCN1[CH]CN(Cc2ccccc2)CC1 + [H]	93.5
fluoro	OCN1CCN(F)CC1	OCN1[CH]CN(F)CC1 + [H]	93.3
methylthio	CSN1CCN(CO)CC1	CSN1C[CH]N(CO)CC1 + [H]	93.0
vinyl	C=CN1CCN(CO)CC1	C=CN1C[CH]N(CO)CC1 + [H]	90.2
cyclopropyl	OCN1CCN(C2CC2)CC1	OCN1[CH]CN(C2CC2)CC1 + [H]	93.5
acetamido	CC(=O)NN1CCN(CO)CC1	CC(=O)NN1C[CH]N(CO)CC1 + [H]	94.0
aminomethyl	NCN1CCN(CO)CC1	NCN1C[CH]N(CO)CC1 + [H]	94.0
acetoxy	CC(=O)ON1CCN(CO)CC1	CC(=O)ON1C[CH]N(CO)CC1 + [H]	92.8
methoxy	CON1CCN(CO)CC1	CON1C[CH]N(CO)CC1 + [H]	95.4
carboxy	O=C(O)N1CCN(CO)CC1	O=C(O)N1C[CH]N(CO)CC1 + [H]	92.8
H	OCN1CCNCC1	OCN1[CH]CNCC1 + [H]	92.3
cyano	N#CN1CCN(CO)CC1	N#CN1C[CH]N(CO)CC1 + [H]	93.6
bromo	OCN1CCN(Br)CC1	OCN1[CH]CN(Br)CC1 + [H]	92.7

substituent	molecule	product	bond dissociation enthalpy (kcal/mol)
carboxymethyl	C=CCC(O)CC(=O)O	[CH2]C=C + O=C(O)C[CH]O	72.3
cyano	C=CCC(O)C#N	[CH2]C=C + N#C[CH]O	64.9
bromo	C=CCC(O)Br	[CH2]C=C + O[CH]Br	75.1
aminomethyl	C=CCC(O)CN	[CH2]C=C + NC[CH]O	71.1
trimethylsilyl	C=CCC(O)[Si](C)(C)C	[CH2]C=C + C[Si](C)(C)[CH]O	67.6
2-oxopropyl	C=CCC(O)CC(C)=O	[CH2]C=C + CC(=O)C[CH]O	72.2
fluoromethyl	C=CCC(O)CF	[CH2]C=C + O[CH]CF	72.4
acetyl	C=CCC(O)C(C)=O	[CH2]C=C + CC(=O)[CH]O	57.9
H	C=CCCO	[CH2]C=C + [CH2]O	73.0
mercapto	C=CCC(O)S	[CH2]C=C + O[CH]S	70.3